Computed electron affinities of radicals (isolated molecules, 298.15 K, from a machine-learned potential, ±0.5 kcal/mol)

radical: anion; electron affinity (kcal/mol)
- C[Si](C)(C)C[C](Cl)C(=O)O: C[Si](C)(C)C[C-](Cl)C(=O)O; 42.1
- C[Si](C)(C)CC(Cl)C([O])=O: C[Si](C)(C)CC(Cl)C(=O)[O-]; 93.3
- Cc1ccc(C[C](C(=O)O)S(C)(=O)=O)cc1: Cc1ccc(C[C-](C(=O)O)S(C)(=O)=O)cc1; 74.3
- Cc1ccc(CC(C([O])=O)S(C)(=O)=O)cc1: Cc1ccc(CC(C(=O)[O-])S(C)(=O)=O)cc1; 98.9
- [CH2]S(=O)(=O)C(Cc1ccc(C)cc1)C(=O)O: [CH2-]S(=O)(=O)C(Cc1ccc(C)cc1)C(=O)O; 67.3
- Cc1ccc(C[CH]C(=O)O)cc1: Cc1ccc(C[CH-]C(=O)O)cc1; 43.3
- Cc1ccc(CCC([O])=O)cc1: Cc1ccc(CCC(=O)[O-])cc1; 80.7
- N#CC(CB([O])O)C(=O)O: N#CC(CB([O-])O)C(=O)O; 87.1
- N#C[C](CCCO)C(=O)O: N#C[C-](CCCO)C(=O)O; 74.4
- N#CC(CCCO)C([O])=O: N#CC(CCCO)C(=O)[O-]; 96.4
- N#C[CH]C(CCC(=O)O)C(=O)O: N#C[CH-]C(CCC(=O)O)C(=O)O; 46.1
- N#CC[C](CCC(=O)O)C(=O)O: N#CC[C-](CCC(=O)O)C(=O)O; 67.5
- N#CCC(C[CH]C(=O)O)C(=O)O: N#CCC(C[CH-]C(=O)O)C(=O)O; 55.7
- N#CCC(CCC([O])=O)C(=O)O: N#CCC(CCC(=O)[O-])C(=O)O; 106.4
- N#CCC(CCC(=O)O)C([O])=O: N#CCC(CCC(=O)O)C(=O)[O-]; 109.6